## Vibrations, computed (gas phase, harmonic)

### O=S(=O)(Nc1ccnnc1B(O)O)c1ccccc1, C10H10BN3O4S

Frequencies (harmonic, cm-1): 12, 22, 37, 71, 107, 113, 144, 186, 192, 222, 258, 289, 320, 325, 352, 393, 406, 425, 454, 489, 535, 545, 568, 581, 597, 622, 646, 668, 686, 701, 730, 737, 754, 770, 804, 860, 861, 886, 939, 948, 996, 1004, 1015, 1016, 1020, 1045, 1051, 1084, 1100, 1119, 1126, 1161, 1178, 1195, 1198, 1212, 1309, 1326, 1343, 1347, 1394, 1410, 1445, 1481, 1486, 1506, 1517, 1599, 1626, 1632, 1637, 3189, 3197, 3197, 3205, 3213, 3219, 3233, 3497, 3732, 3850
Zero-point energy: 132.0 kcal/mol
Entropy at 298.15 K (vibrations below 60 cm^-1 counted as 60): 536.7 J/(mol K)
Rotational constants (GHz): 0.467, 0.268, 0.265

### C=C(COC)CO/C=C/O, C7H12O3

Frequencies (harmonic, cm-1): 36, 58, 81, 106, 130, 175, 198, 244, 266, 277, 360, 369, 407, 425, 465, 596, 666, 740, 792, 882, 911, 941, 950, 994, 1004, 1042, 1068, 1126, 1143, 1187, 1216, 1223, 1270, 1281, 1298, 1318, 1346, 1387, 1403, 1437, 1453, 1479, 1495, 1500, 1508, 1519, 1711, 1725, 2985, 3001, 3008, 3028, 3062, 3083, 3145, 3153, 3188, 3248, 3252, 3835
Zero-point energy: 116.1 kcal/mol
Entropy at 298.15 K (vibrations below 60 cm^-1 counted as 60): 449.0 J/(mol K)
Rotational constants (GHz): 2.353, 0.581, 0.505

### C=C(COC)CO/C=C\O, C7H12O3

Frequencies (harmonic, cm-1): 44, 91, 112, 122, 143, 183, 202, 242, 268, 306, 345, 434, 509, 551, 572, 713, 722, 747, 796, 893, 916, 935, 965, 995, 1004, 1041, 1047, 1081, 1142, 1163, 1189, 1230, 1255, 1264, 1273, 1338, 1383, 1405, 1411, 1439, 1466, 1483, 1500, 1504, 1516, 1520, 1711, 1715, 3003, 3010, 3018, 3049, 3063, 3074, 3147, 3150, 3194, 3228, 3237, 3577
Zero-point energy: 116.7 kcal/mol
Entropy at 298.15 K (vibrations below 60 cm^-1 counted as 60): 431.9 J/(mol K)
Rotational constants (GHz): 1.603, 1.129, 0.714

### CC(=O)OC/C=C/OS(C)(=O)=O, C6H10O5S

Frequencies (harmonic, cm-1): 29, 38, 52, 70, 80, 127, 154, 218, 228, 268, 308, 320, 342, 365, 409, 501, 522, 538, 566, 614, 669, 769, 824, 846, 869, 963, 968, 991, 997, 1006, 1057, 1073, 1138, 1150, 1224, 1272, 1281, 1316, 1360, 1371, 1401, 1421, 1439, 1468, 1472, 1481, 1488, 1499, 1728, 1792, 3061, 3067, 3088, 3143, 3147, 3165, 3182, 3182, 3196, 3208
Zero-point energy: 105.1 kcal/mol
Entropy at 298.15 K (vibrations below 60 cm^-1 counted as 60): 487.9 J/(mol K)
Rotational constants (GHz): 1.749, 0.390, 0.355

### CC(=O)OC/C=C\OS(C)(=O)=O, C6H10O5S

Frequencies (harmonic, cm-1): 32, 44, 55, 74, 89, 111, 152, 198, 230, 296, 308, 322, 332, 409, 439, 512, 528, 558, 598, 612, 676, 777, 785, 850, 860, 960, 985, 992, 995, 1004, 1043, 1069, 1073, 1151, 1218, 1256, 1276, 1320, 1371, 1382, 1411, 1427, 1438, 1450, 1465, 1481, 1488, 1498, 1723, 1793, 3067, 3074, 3094, 3144, 3155, 3180, 3183, 3196, 3196, 3227
Zero-point energy: 105.3 kcal/mol
Entropy at 298.15 K (vibrations below 60 cm^-1 counted as 60): 485.6 J/(mol K)
Rotational constants (GHz): 1.690, 0.444, 0.395